Conformers, calculated (gas phase, atoms numbered as in the SMILES, hydrogens last, machine-learned potential, ±0.004 eV)

**COC[C@H](O)[C@@H](O)C1CC1**

| conformer | shape | relative energy (eV) |
| --- | --- | --- |
| 1 | C1-O2-C3-C4 -178°; O2-C3-C4-O5 59°; C3-C4-O5-H17 -44°; C3-C4-C6-O7 177°; C4-C6-O7-H19 -42°; hydrogen bond O5-H···O2 2.25 Å; hydrogen bond O7-H···O5 2.19 Å | 0.000 |
| 2 | C1-O2-C3-C4 -87°; O2-C3-C4-O5 73°; C3-C4-O5-H17 -168°; C3-C4-C6-O7 175°; C4-C6-O7-H19 178°; hydrogen bond O5-H···O7 2.14 Å | 0.058 |
| 3 | C1-O2-C3-C4 174°; O2-C3-C4-O5 -53°; C3-C4-O5-H17 37°; C3-C4-C6-O7 71°; C4-C6-O7-H19 47°; hydrogen bond O5-H···O2 2.12 Å; hydrogen bond O7-H···O5 2.15 Å | 0.083 |
| 4 | C1-O2-C3-C4 178°; O2-C3-C4-O5 -59°; C3-C4-O5-H17 48°; C3-C4-C6-O7 -68°; C4-C6-O7-H19 171°; hydrogen bond O5-H···O2 2.26 Å | 0.099 |
| 5 | C1-O2-C3-C4 -175°; O2-C3-C4-O5 -180°; C3-C4-O5-H17 170°; C3-C4-C6-O7 -73°; C4-C6-O7-H19 45°; hydrogen bond O7-H···O2 1.94 Å | 0.103 |

**COC[C@H](O)[C@H](O)CC(C)C**

| conformer | shape | relative energy (eV) |
| --- | --- | --- |
| 1 | C1-O2-C3-C4 174°; O2-C3-C4-O5 -53°; C3-C4-O5-H18 41°; C3-C4-C6-O7 64°; C4-C6-O7-H20 48°; hydrogen bond O5-H···O2 2.13 Å; hydrogen bond O7-H···O5 2.22 Å | 0.000 |
| 2 | C1-O2-C3-C4 175°; O2-C3-C4-O5 -52°; C3-C4-O5-H18 40°; C3-C4-C6-O7 65°; C4-C6-O7-H20 46°; hydrogen bond O5-H···O2 2.12 Å; hydrogen bond O7-H···O5 2.17 Å | 0.037 |
| 3 | C1-O2-C3-C4 178°; O2-C3-C4-O5 -57°; C3-C4-O5-H18 43°; C3-C4-C6-O7 -58°; C4-C6-O7-H20 -78°; hydrogen bond O5-H···O2 2.19 Å | 0.093 |
| 4 | C1-O2-C3-C4 -180°; O2-C3-C4-O5 180°; C3-C4-O5-H18 173°; C3-C4-C6-O7 -71°; C4-C6-O7-H20 47°; hydrogen bond O7-H···O2 1.91 Å | 0.101 |
| 5 | C1-O2-C3-C4 177°; O2-C3-C4-O5 -53°; C3-C4-O5-H18 41°; C3-C4-C6-O7 60°; C4-C6-O7-H20 49°; hydrogen bond O5-H···O2 2.13 Å; hydrogen bond O7-H···O5 2.25 Å | 0.110 |

**COC[C@H](O)[C@@H](O)CC(C)C**

| conformer | shape | relative energy (eV) |
| --- | --- | --- |
| 1 | C1-O2-C3-C4 -176°; O2-C3-C4-O5 72°; C3-C4-O5-H18 -89°; C3-C4-C6-O7 75°; C4-C6-O7-H20 -58°; hydrogen bond O5-H···O7 2.17 Å; hydrogen bond O7-H···O2 1.95 Å | 0.000 |
| 2 | C1-O2-C3-C4 -77°; O2-C3-C4-O5 -48°; C3-C4-O5-H18 29°; C3-C4-C6-O7 63°; C4-C6-O7-H20 49°; hydrogen bond O5-H···O2 2.14 Å; hydrogen bond O7-H···O5 2.24 Å | 0.034 |
| 3 | C1-O2-C3-C4 -174°; O2-C3-C4-O5 72°; C3-C4-O5-H18 -89°; C3-C4-C6-O7 75°; C4-C6-O7-H20 -57°; hydrogen bond O5-H···O7 2.16 Å; hydrogen bond O7-H···O2 1.94 Å | 0.040 |
| 4 | C1-O2-C3-C4 176°; O2-C3-C4-O5 -56°; C3-C4-O5-H18 50°; C3-C4-C6-O7 176°; C4-C6-O7-H20 -47°; hydrogen bond O7-H···O5 2.19 Å | 0.062 |
| 5 | C1-O2-C3-C4 -101°; O2-C3-C4-O5 67°; C3-C4-O5-H18 -96°; C3-C4-C6-O7 73°; C4-C6-O7-H20 -55°; hydrogen bond O5-H···O7 2.13 Å; hydrogen bond O7-H···O2 1.95 Å | 0.095 |